# Torsional profiles (computed, gas phase, the rest relaxed at each angle, atoms numbered as in the SMILES, hydrogens last, ±0.004 eV)

## FC1=C[C@@H]1c1ccc(Cl)cc1

C3-C4-C5-C6 angle (degrees)	torsional energy (eV)
0	0.023
15	0.048
30	0.077
45	0.099
60	0.105
75	0.092
90	0.065
105	0.035
120	0.013
135	0.001
150	0.000
165	0.007
180	0.023
195	0.048
210	0.077
225	0.099
240	0.105
255	0.092
270	0.065
285	0.036
300	0.013
315	0.001
330	0.000
345	0.007

## N#CCC1=CC(=O)OC1=O

C2-C3-C4-C5 angle (degrees)	torsional energy (eV)
0	0.000
15	0.010
30	0.035
45	0.067
60	0.092
75	0.103
90	0.101
105	0.100
120	0.109
135	0.135
150	0.176
165	0.223
180	0.245
195	0.223
210	0.176
225	0.135
240	0.109
255	0.100
270	0.101
285	0.103
300	0.092
315	0.067
330	0.035
345	0.010

## C=C(C)c1ccc(C(F)(F)F)cc1

C6-C7-C8-F9 angle (degrees)	torsional energy (eV)
0	0.002
15	0.001
30	0.000
45	0.000
60	0.000
75	0.000
90	0.001
105	0.001
120	0.002
135	0.002
150	0.000
165	0.000
180	0.000
195	0.000
210	0.000
225	0.002
240	0.002
255	0.001
270	0.001
285	0.000
300	0.000
315	0.000
330	0.000
345	0.001

## C#C[C@@H]1O[C@@H]1C(=O)OC

O4-C5-C6-O7 angle (degrees)	torsional energy (eV)
0	0.014
15	0.033
30	0.064
45	0.103
60	0.142
75	0.168
90	0.164
105	0.136
120	0.097
135	0.057
150	0.022
165	0.001
180	0.000
195	0.021
210	0.060
225	0.100
240	0.130
255	0.145
270	0.146
285	0.129
300	0.097
315	0.058
330	0.025
345	0.009